# Calculated proton affinities of CN(CBr)C(=O)CF (gas phase, 298.15 K, ±0.5 kcal/mol)

| ion formed | atom | proton affinity (kcal/mol) |
| --- | --- | --- |
| CN(CBr)C(=[OH+])CF | O | 206.5 |